## Reaction energies (computed, isolated molecules, 298.15 K, ±0.7 kcal/mol)

reaction: type | reaction enthalpy (kcal/mol)
Cc1ccc2cc(N)oc2c1 + ClCl = Nc1cc2ccc(CCl)cc2o1 + Cl: chlorination of a saturated carbon | -28.0
Cc1ccc2cc(N)oc2c1 + ClCl = Cc1cc(Cl)c2cc(N)oc2c1 + Cl: chlorination of the aromatic ring | -30.2
Cc1ccc2cc(N)oc2c1 + O[N+](=O)[O-] = Cc1ccc2c([N+](=O)[O-])c(N)oc2c1 + O: nitration of the aromatic ring with nitric acid | -36.0
Cc1ccc2cc(N)oc2c1 + ClCl = Cc1ccc2c(Cl)c(N)oc2c1 + Cl: chlorination of the aromatic ring | -27.7